## Computed enthalpies of isomers (isolated molecules, 298.15 K)

### C4H7BrSi (±0.16 kcal/mol)

isomer	relative enthalpy (kcal/mol)
[SiH3]/C=C/C=C\Br	0.0
[SiH3]/C=C/C=C/Br	0.2
[SiH3]/C=C\C=C/Br	1.6
[SiH3]/C=C\C=C\Br	1.9

### C3H5BrClNO2 (±0.4 kcal/mol)

isomer	relative enthalpy (kcal/mol)
O=C(NCCl)OCBr	0.0
O=C(NCBr)OCCl	0.7
N[C@@H](Br)C(=O)OCCl	6.6
N[C@@H](Cl)C(=O)OCBr	7.9
O=[N+]([O-])CC[C@@H](Cl)Br	71.8

### C11H6ClFN4O2 (±0.3 kcal/mol)

isomer	relative enthalpy (kcal/mol)
O=C(c1cc(Cl)nnn1)c1ccc(F)cc1/C=N/O	0.0
O=C(c1cc(Cl)nnn1)c1ccc(F)cc1/C=N\O	1.7